Conformers, computed (gas phase, atoms numbered as in the SMILES, hydrogens last, from a machine-learned potential, ±0.1 kcal/mol)

CN(C)[C@H](Br)NC(=O)c1ccccc1

conformer	shape	relative energy (kcal/mol)
1	C1-N2-C4-Br5 70°; N2-C4-N6-C7 -142°; C4-N6-C7-O8 11°; N6-C7-C9-C10 -21°	0.00
2	C1-N2-C4-Br5 -64°; N2-C4-N6-C7 -143°; C4-N6-C7-O8 16°; N6-C7-C9-C10 12°	0.44
3	C1-N2-C4-Br5 -64°; N2-C4-N6-C7 -129°; C4-N6-C7-O8 -152°; N6-C7-C9-C10 -148°	2.55
4	C1-N2-C4-Br5 72°; N2-C4-N6-C7 -157°; C4-N6-C7-O8 -147°; N6-C7-C9-C10 -144°	2.71
5	C1-N2-C4-Br5 66°; N2-C4-N6-C7 -56°; C4-N6-C7-O8 143°; N6-C7-C9-C10 -40°	4.10

CN(C)[C@H](C#N)NC(=O)c1ccccc1

conformer	shape	relative energy (kcal/mol)
1	C1-N2-C4-C5 -170°; N2-C4-N7-C8 -103°; C4-N7-C8-O9 2°; N7-C8-C10-C11 -23°	0.00
2	C1-N2-C4-C5 -170°; N2-C4-N7-C8 -100°; C4-N7-C8-O9 0°; N7-C8-C10-C11 -158°	0.06
3	C1-N2-C4-C5 -54°; N2-C4-N7-C8 -112°; C4-N7-C8-O9 -3°; N7-C8-C10-C11 -24°	1.47
4	C1-N2-C4-C5 51°; N2-C4-N7-C8 -163°; C4-N7-C8-O9 -9°; N7-C8-C10-C11 21°	1.73

CN(C)[C@H](CN)NC(=O)c1ccccc1

conformer	shape	relative energy (kcal/mol)
1	C1-N2-C4-C5 175°; N2-C4-C5-N6 -63°; C4-C5-N6-H25 -179°; N2-C4-N7-C8 -105°; C4-N7-C8-O9 4°	0.00
2	C1-N2-C4-C5 68°; N2-C4-C5-N6 52°; C4-C5-N6-H25 74°; N2-C4-N7-C8 -100°; C4-N7-C8-O9 2°	0.88
3	C1-N2-C4-C5 -169°; N2-C4-C5-N6 167°; C4-C5-N6-H25 -61°; N2-C4-N7-C8 -102°; C4-N7-C8-O9 -5°	1.63
4	C1-N2-C4-C5 -168°; N2-C4-C5-N6 -172°; C4-C5-N6-H25 59°; N2-C4-N7-C8 -132°; C4-N7-C8-O9 -6°	2.36
5	C1-N2-C4-C5 -161°; N2-C4-C5-N6 -57°; C4-C5-N6-H25 -60°; N2-C4-N7-C8 -149°; C4-N7-C8-O9 -4°	3.42

CN(C)[C@H](F)NC(=O)c1ccccc1

conformer	shape	relative energy (kcal/mol)
1	C1-N2-C4-F5 62°; N2-C4-N6-C7 -106°; C4-N6-C7-O8 9°; N6-C7-C9-C10 -21°	0.00
2	C1-N2-C4-F5 52°; N2-C4-N6-C7 -152°; C4-N6-C7-O8 -7°; N6-C7-C9-C10 -157°	0.10
3	C1-N2-C4-F5 -54°; N2-C4-N6-C7 -154°; C4-N6-C7-O8 8°; N6-C7-C9-C10 160°	0.17
4	C1-N2-C4-F5 -168°; N2-C4-N6-C7 -106°; C4-N6-C7-O8 3°; N6-C7-C9-C10 26°	0.90
5	C1-N2-C4-F5 65°; N2-C4-N6-C7 -112°; C4-N6-C7-O8 5°; N6-C7-C9-C10 159°	0.92

CN(C)[C@H](NC(=O)c1ccccc1)C(C)(C)C

conformer	shape	relative energy (kcal/mol)
1	C1-N2-C4-N5 38°; N2-C4-N5-C6 109°; C4-N5-C6-O7 -1°; N5-C6-C8-C9 -158°; N2-C4-C14-C15 -60°	0.00
2	C1-N2-C4-N5 60°; N2-C4-N5-C6 104°; C4-N5-C6-O7 2°; N5-C6-C8-C9 -156°; N2-C4-C14-C15 -155°	0.16
3	C1-N2-C4-N5 -68°; N2-C4-N5-C6 124°; C4-N5-C6-O7 5°; N5-C6-C8-C9 -23°; N2-C4-C14-C15 50°	3.18
4	C1-N2-C4-N5 -143°; N2-C4-N5-C6 115°; C4-N5-C6-O7 10°; N5-C6-C8-C9 -23°; N2-C4-C14-C15 -167°	4.27

CN(C)[C@H](O)NC(=O)c1ccccc1

conformer	shape	relative energy (kcal/mol)
1	C1-N2-C4-O5 50°; N2-C4-O5-H22 -176°; N2-C4-N6-C7 180°; C4-N6-C7-O8 -8°; N6-C7-C9-C10 -161°; hydrogen bond O5-H···O8 1.98 Å	0.00
2	C1-N2-C4-O5 49°; N2-C4-O5-H22 -175°; N2-C4-N6-C7 178°; C4-N6-C7-O8 -8°; N6-C7-C9-C10 -11°; hydrogen bond O5-H···O8 1.96 Å	0.34
3	C1-N2-C4-O5 -48°; N2-C4-O5-H22 177°; N2-C4-N6-C7 180°; C4-N6-C7-O8 6°; N6-C7-C9-C10 162°; hydrogen bond O5-H···O8 2.18 Å	1.79
4	C1-N2-C4-O5 -167°; N2-C4-O5-H22 41°; N2-C4-N6-C7 -102°; C4-N6-C7-O8 7°; N6-C7-C9-C10 -22°	2.06